## Enthalpies of homolysis of C=CC1CCN(c2ccccc2)C(=O)C1, computed (isolated molecules, 298.15 K, ±3 kJ/mol)

bond: radicals formed; enthalpy of homolysis (kJ/mol)
C-H: C=C[C]1CCN(c2ccccc2)C(=O)C1 + [H]; 347.4
C-H: C=CC1C[CH]N(c2ccccc2)C(=O)C1 + [H]; 379.7
C-H: C=CC1[CH]C(=O)N(c2ccccc2)CC1 + [H]; 390.4
C-C: [CH]=C + O=C1C[CH]CCN1c1ccccc1; 412.5
C-H: C=CC1[CH]CN(c2ccccc2)C(=O)C1 + [H]; 418.2
C-N: C=CC1CC[N]C(=O)C1 + [c]1ccccc1; 436.5
C-H: C=[C]C1CCN(c2ccccc2)C(=O)C1 + [H]; 451.0
C-H: [CH]=CC1CCN(c2ccccc2)C(=O)C1 + [H]; 465.1
C-H: C=CC1CCN(c2[c]cccc2)C(=O)C1 + [H]; 468.1
C-H: C=CC1CCN(c2c[c]ccc2)C(=O)C1 + [H]; 470.9
C-H: C=CC1CCN(c2cc[c]cc2)C(=O)C1 + [H]; 473.5